Computed isomers (isolated molecules, 298.15 K, machine-learned potential, ±0.2 kcal/mol)

**C14H20BF3NO2P**

isomer,enthalpy above the lowest of these (kcal/mol)
CP(C)[C@H]1c2cc(B(O)O)ccc2CC[C@@]1(CN)C(F)(F)F,1.9
CP(C)[C@H]1c2cc(B(O)O)ccc2CC[C@]1(CN)C(F)(F)F,0.0

**C9H13NO**

isomer,enthalpy above the lowest of these (kcal/mol)
CC(C)[C@H]1CC[C@H](C#N)C1=O,0.0
CC(C)[C@H]1CC[C@@H](C#N)C1=O,0.0

**C8H14O3**

isomer,enthalpy above the lowest of these (kcal/mol)
CC(C)[C@H]1C[C@H](CO)OC1=O,0.7
CC(C)[C@H]1C[C@@H](CO)OC1=O,0.0

**C7H6N2O3**

isomer,enthalpy above the lowest of these (kcal/mol)
N#C[C@H]1C(=O)NC(=O)[C@@H]1[C@@H]1CO1,1.0
N#C[C@H]1C(=O)NC(=O)[C@@H]1[C@H]1CO1,0.0
N#C[C@H]1C(=O)NC(=O)[C@H]1[C@@H]1CO1,2.8
N#C[C@H]1C(=O)NC(=O)[C@H]1[C@H]1CO1,2.0

**C10H12ClFO2**

isomer,enthalpy above the lowest of these (kcal/mol)
O[C@H](CCF)[C@H](O)c1ccc(Cl)cc1,0.1
O[C@@H](CCF)[C@H](O)c1ccc(Cl)cc1,0.0

**C14H17BrN2O3S**

isomer,enthalpy above the lowest of these (kcal/mol)
CC(C)[C@]1(C(=O)O)O[C@@H](N)[C@](Br)(/C=C/c2ccccn2)S1,0.6
CC(C)[C@]1(C(=O)O)O[C@@H](N)[C@](Br)(/C=C\c2ccccn2)S1,6.6
CC(C)[C@]1(C(=O)O)O[C@H](N)[C@@](Br)(/C=C/c2ccccn2)S1,0.0
CC(C)[C@]1(C(=O)O)O[C@H](N)[C@](Br)(/C=C\c2ccccn2)S1,5.3